# Bonds broken and formed, computed (isolated molecules, 298.15 K, bond dissociation enthalpies in kJ/mol, ±2 kJ/mol)

C=CC(C=O)CC(C)=O + N (ammonia) -> C=CC(C=O)CN + CC=O (acetaldehyde)
Broken: C-C in C=CC(C=O)CC(C)=O 357.5, N-H in N (ammonia) 448.6
Formed: C-N in C=CC(C=O)CN 364.2, C-H in CC=O (acetaldehyde) 372.9
ΔH = 806.1 - 737.1 = 69.0 kJ/mol